Bonds broken and formed, computed (isolated molecules, 298.15 K, bond dissociation enthalpies in kJ/mol, from a machine-learned potential, ±1.9 kJ/mol)

NCCC(O)CN + water (O) → 2 ethanolamine (NCCO)
Broken: C-C in NCCC(O)CN 365.5, O-H in water (O) 496.4
Formed: C-O in ethanolamine (NCCO) 404.8, C-H in ethanolamine (NCCO) 392.3
ΔH = 861.9 - 797.1 = 64.8 kJ/mol